Computed dissociation curves (isolated molecules, molecules kept rigid in the shapes that they have in contact, zero with the same shapes far apart, ±0.1 kcal/mol)

CSSC[SiH3] and Cc1ccccc1 (toluene), Si···C:

distance (Å)	interaction energy (kcal/mol)
3.22	-2.8
3.42	-5.2
3.62	-5.7
3.82	-5.4
4.02	-4.7
4.32	-3.6
4.62	-2.7
5.12	-1.6
5.62	-0.9
6.62	-0.4
7.62	-0.1
9.62	0.0

C=CC(=C)CCl and c1cnc[nH]1, Cl···N:

distance (Å)	interaction energy (kcal/mol)
2.96	-3.7
3.16	-6.1
3.36	-6.6
3.56	-6.3
3.76	-5.7
4.06	-4.6
4.36	-3.6
4.86	-2.3
5.36	-1.5
6.36	-0.7
7.36	-0.3
9.36	-0.1

CN(C[SiH3])N=O and c1ccccc1 (benzene), N···C:

distance (Å)	interaction energy (kcal/mol)
2.85	-2.5
3.05	-4.6
3.25	-5.1
3.45	-4.8
3.65	-4.2
3.95	-3.3
4.25	-2.5
4.75	-1.6
5.25	-1.0
6.25	-0.4
7.25	-0.2
9.25	-0.1

C#CCC(=C)C and CSC (dimethyl sulfide), C···S:

distance (Å)	interaction energy (kcal/mol)
3.48	-2.3
3.68	-3.9
3.88	-4.3
4.08	-4.1
4.28	-3.6
4.58	-2.8
4.88	-2.1
5.38	-1.3
5.88	-0.8
6.88	-0.3
7.88	-0.2
9.88	0.0

OC=O and FF (fluorine), O···F:

distance (Å)	interaction energy (kcal/mol)
2.29	-0.3
2.49	-1.5
2.69	-1.7
2.89	-1.6
3.09	-1.3
3.39	-0.9
3.69	-0.6
4.19	-0.3
4.69	-0.1
5.69	0.0
6.69	0.0
8.69	0.0

N[C@@H](O)CCl and ClC(Cl)Cl (chloroform), H···Cl:

distance (Å)	interaction energy (kcal/mol)
2.09	-2.4
2.29	-5.8
2.49	-6.6
2.69	-6.1
2.89	-5.3
3.19	-4.0
3.49	-2.8
3.99	-1.6
4.49	-0.9
5.49	-0.3
6.49	-0.1
8.49	0.0